Geometry and vibrations, computed (isolated molecules, Å, at the energy minimum)

C=C/C=C\[C@@H]1C[C@H]1CCl, C8H11Cl:

20
C=C/C=C\[C@@H]1C[C@H]1CCl
C -1.4128 0.2471 3.5812
C -1.0179 0.2374 2.3018
C -0.9999 -0.9638 1.4850
C -0.5990 -1.0434 0.2051
C -0.0869 0.0567 -0.6254
C -0.3640 0.0494 -2.1120
C 1.0144 -0.2450 -1.6220
C 2.0867 0.7758 -1.8022
Cl 2.7894 0.6977 -3.4513
H -1.7389 -0.6605 4.0721
H -1.4170 1.1580 4.1612
H -0.6991 1.1679 1.8490
H -1.3450 -1.8710 1.9670
H -0.6437 -2.0112 -0.2834
H -0.0375 1.0335 -0.1656
H -0.9501 -0.7682 -2.5031
H -0.5268 1.0032 -2.5925
H 1.3430 -1.2743 -1.6689
H 1.6929 1.7822 -1.6837
H 2.9122 0.6287 -1.1123

Vibrational wavenumbers, cm⁻¹: 33, 68, 109, 121, 171, 192, 297, 344, 367, 392, 484, 649, 671, 745, 803, 819, 877, 882, 909, 924, 935, 978, 983, 1023, 1060, 1071, 1100, 1110, 1148, 1212, 1222, 1252, 1286, 1292, 1318, 1346, 1401, 1435, 1484, 1494, 1506, 1644, 1700, 3085, 3140, 3144, 3146, 3146, 3164, 3169, 3174, 3185, 3237, 3242
Zero-point energy: 440.8 kJ/mol
Entropy at 298.15 K (vibrations below 60 cm^-1 counted as 60): 415.0 J/(mol K)
Rotational constants (GHz): 4.279, 0.449, 0.426

C[S@@](=O)C[C@H](C#N)C(C)(C)C, C8H15NOS:

26
C[S@@](=O)C[C@H](C#N)C(C)(C)C
C -1.3089 -2.8358 2.2507
S -1.9595 -1.3536 1.4762
O -2.0171 -0.3052 2.5238
C -0.4649 -0.9875 0.5181
C -0.6376 0.3594 -0.1864
C -1.6228 0.2062 -1.2653
N -2.3733 0.0533 -2.1319
C 0.6794 0.9763 -0.7315
C 1.3501 0.0336 -1.7265
C 1.6216 1.2635 0.4362
C 0.3424 2.2962 -1.4236
H -0.4079 -2.5782 2.8045
H -2.0753 -3.1977 2.9311
H -1.1062 -3.5848 1.4867
H 0.3476 -0.9392 1.2419
H -0.2967 -1.8006 -0.1879
H -1.0561 1.0602 0.5425
H 0.6827 -0.2038 -2.5557
H 1.6579 -0.8988 -1.2517
H 2.2430 0.5049 -2.1371
H 2.4932 1.8069 0.0717
H 1.1332 1.8766 1.1947
H 1.9822 0.3522 0.9115
H -0.3024 2.1398 -2.2877
H -0.1627 2.9784 -0.7382
H 1.2581 2.7777 -1.7659

Vibrational wavenumbers, cm⁻¹: 37, 55, 67, 110, 145, 191, 211, 222, 244, 260, 278, 278, 321, 347, 350, 375, 405, 421, 445, 561, 584, 700, 719, 786, 819, 919, 950, 954, 955, 961, 968, 1013, 1040, 1055, 1102, 1111, 1164, 1221, 1260, 1268, 1283, 1334, 1348, 1363, 1409, 1410, 1437, 1445, 1456, 1476, 1488, 1493, 1496, 1515, 1518, 1527, 2288, 3030, 3032, 3036, 3041, 3041, 3060, 3106, 3108, 3112, 3114, 3115, 3121, 3134, 3147, 3158
Zero-point energy: 577.3 kJ/mol
Entropy at 298.15 K (vibrations below 60 cm^-1 counted as 60): 481.2 J/(mol K)
Rotational constants (GHz): 1.460, 0.596, 0.525